## Reaction energies (computed, isolated molecules, 298.15 K, machine-learned potential, ±0.9 kcal/mol)

reaction                                                                                           ΔH (kcal/mol)
O=C(O)c1ccc2cccc(C(F)(F)F)c2c1 + C → Cc1ccc2cccc(C(F)(F)F)c2c1 + O=CO                              9.0
O=C(O)c1ccc2cccc(C(F)(F)F)c2c1 + ClCl → O=C(O)c1cc(Cl)c2cccc(C(F)(F)F)c2c1 + Cl                    -28.1
O=C(O)c1ccc2cccc(C(F)(F)F)c2c1 + ClCl → O=C(O)c1cc2c(C(F)(F)F)cccc2cc1Cl + Cl                      -23.3
O=C(O)c1ccc2cccc(C(F)(F)F)c2c1 + O[N+](=O)[O-] → O=C(O)c1ccc2c([N+](=O)[O-])ccc(C(F)(F)F)c2c1 + O  -24.1
O=C(O)c1ccc2cccc(C(F)(F)F)c2c1 + CN → CNC(=O)c1ccc2cccc(C(F)(F)F)c2c1 + O                          -6.4
O=C(O)c1ccc2cccc(C(F)(F)F)c2c1 + C → Cc1cccc2ccc(C(=O)O)cc12 + FC(F)F                              3.3
O=C(O)c1ccc2cccc(C(F)(F)F)c2c1 + O[N+](=O)[O-] → O=C(O)c1ccc2cccc(C(F)(F)F)c2c1[N+](=O)[O-] + O    -10.7
O=C(O)c1ccc2cccc(C(F)(F)F)c2c1 + CO → COC(=O)c1ccc2cccc(C(F)(F)F)c2c1 + O                          -5.1
O=C(O)c1ccc2cccc(C3CC3)c2c1 + [H][H] → CC(C)c1cccc2ccc(C(=O)O)cc12                                 -35.9
O=C(O)c1ccc2cccc(C3CC3)c2c1 + O[N+](=O)[O-] → O=C(O)c1ccc2c([N+](=O)[O-])ccc(C3CC3)c2c1 + O        -26.3
O=C(O)c1ccc2cccc(C3CC3)c2c1 + [H][H] → CCCc1cccc2ccc(C(=O)O)cc12                                   -35.8
O=C(O)c1ccc2cccc(C3CC3)c2c1 + ClCl → O=C(O)c1cc2c(C3CC3)cccc2cc1Cl + Cl                            -23.7
O=C(O)c1ccc2cccc(C3CC3)c2c1 + CN → CNC(=O)c1ccc2cccc(C3CC3)c2c1 + O                                -5.5
O=C(O)c1ccc2cccc(C3CC3)c2c1 → c1ccc2c(C3CC3)cccc2c1 + O=C=O                                        -3.4
O=C(O)c1ccc2cccc(C3CC3)c2c1 + ClCl → O=C(O)c1ccc2cccc(C3CC3Cl)c2c1 + Cl                            -28.6
O=C(O)c1ccc2cccc(C3CC3)c2c1 + C → Cc1ccc2cccc(C3CC3)c2c1 + O=CO                                    10.2